**Electron affinities of radicals (calculated, isolated molecules, 298.15 K, ±2 kJ/mol)**

radical: anion | electron affinity (kJ/mol)
C=CC1CCN([N]C(C)=O)C1: C=CC1CCN([N-]C(C)=O)C1 | 171.0
[CH2]C(=O)NN1CCC(C=C)C1: C=CC1CCN(NC([CH2-])=O)C1 | 171.0